Bond lengths and angles (computed, gas phase, atoms numbered as in the SMILES, hydrogens last)

C[Si](C)(C)[C@H](OCC1NCCCN1)[C@@H]1NCCc2ncccc21:

bond	length (Å)
C1-Si2	1.872
Si2-C3	1.865
Si2-C4	1.868
Si2-C5	1.916
C5-O6	1.427
O6-C7	1.420
C7-C8	1.519
C8-N9	1.456
N9-C10	1.460
C10-C11	1.522
C11-C12	1.526
C12-N13	1.465
C5-C14	1.537
C14-N15	1.459
N15-C16	1.456
C16-C17	1.523
C17-C18	1.502
C18:N19	1.339
N19:C20	1.332
C20:C21	1.390
C21:C22	1.385
C22:C23	1.393
N13-C8	1.449
C23-C14	1.518
C23:C18	1.398

angle	value (degrees)
C1-Si2-C3	109.4
C1-Si2-C4	109.8
C1-Si2-C5	110.2
C3-Si2-C4	109.4
C3-Si2-C5	104.4
C4-Si2-C5	113.5
Si2-C5-O6	102.2
Si2-C5-C14	120.3
O6-C5-C14	112.2
C5-O6-C7	116.2
O6-C7-C8	112.6
C7-C8-N9	109.4
C7-C8-N13	108.7
N9-C8-N13	111.8

C[Si](C)(C)[C@H](Oc1ccc([N+](=O)[O-])c(CN)c1)c1ccnnc1:

bond	length (Å)
C1-Si2	1.861
Si2-C3	1.861
Si2-C4	1.863
Si2-C5	1.918
C5-O6	1.431
O6-C7	1.360
C7:C8	1.393
C8:C9	1.387
C9:C10	1.386
C10-N11	1.461
N11=O12	1.222
N11-O13	1.227
C10:C14	1.400
C14-C15	1.509
C15-N16	1.462
C14:C17	1.387
C5-C18	1.497
C18:C19	1.380
C19:C20	1.393
C20:N21	1.331
N21:N22	1.334
N22:C23	1.328
C17:C7	1.394
C23:C18	1.400

angle	value (degrees)
C1-Si2-C3	111.6
C1-Si2-C4	111.2
C1-Si2-C5	106.6
C3-Si2-C4	111.5
C3-Si2-C5	107.4
C4-Si2-C5	108.3
Si2-C5-O6	104.4
Si2-C5-C18	112.2
O6-C5-C18	112.3
C5-O6-C7	118.6
O6-C7-C8	124.6
O6-C7-C17	115.2
C8-C7-C17	120.3
C7-C8-C9	118.7

C[Si](C)(C)[C@H](Oc1cccnn1)n1cnnn1:

bond	length (Å)
C1-Si2	1.860
Si2-C3	1.856
Si2-C4	1.865
Si2-C5	1.921
C5-O6	1.433
O6-C7	1.353
C7:C8	1.403
C8:C9	1.367
C9:C10	1.404
C10:N11	1.320
N11:N12	1.343
C5-N13	1.445
N13:C14	1.346
C14:N15	1.310
N15:N16	1.364
N16:N17	1.286
N12:C7	1.315
N17:N13	1.350

angle	value (degrees)
C1-Si2-C3	113.2
C1-Si2-C4	111.2
C1-Si2-C5	107.1
C3-Si2-C4	110.7
C3-Si2-C5	110.4
C4-Si2-C5	103.6
Si2-C5-O6	106.5
Si2-C5-N13	114.3
O6-C5-N13	110.6
C5-O6-C7	117.8
O6-C7-C8	116.5
O6-C7-N12	119.3
C8-C7-N12	124.2
C7-C8-C9	116.0

C[Si](C)(C)[C@H](Sc1c[nH]c2c1CC2)[Si](C)(C)c1ccccc1Br:

bond	length (Å)
C1-Si2	1.870
Si2-C3	1.872
Si2-C4	1.867
Si2-C5	1.882
C5-S6	1.842
S6-C7	1.748
C7:C8	1.388
C8:N9	1.383
N9:C10	1.367
C10:C11	1.352
C11-C12	1.526
C12-C13	1.586
C5-Si14	1.882
Si14-C15	1.870
Si14-C16	1.869
Si14-C17	1.889
C17:C18	1.404
C18:C19	1.390
C19:C20	1.389
C20:C21	1.389
C21:C22	1.389
C22-Br23	1.907
C11:C7	1.427
C22:C17	1.397
C13-C10	1.513

angle	value (degrees)
C1-Si2-C3	110.1
C1-Si2-C4	109.1
C1-Si2-C5	109.8
C3-Si2-C4	108.2
C3-Si2-C5	109.4
C4-Si2-C5	110.2
Si2-C5-S6	110.9
Si2-C5-Si14	120.1
S6-C5-Si14	105.7
C5-S6-C7	101.6
S6-C7-C8	124.7
S6-C7-C11	130.3
C8-C7-C11	104.9
C7-C8-N9	110.1

C[Si](C)(C)[C@H](Sc1nn[nH]n1)[C@H]1NCCCS1:

bond	length (Å)
C1-Si2	1.866
Si2-C3	1.867
Si2-C4	1.866
Si2-C5	1.908
C5-S6	1.817
S6-C7	1.743
C7:N8	1.358
N8:N9	1.306
N9:N10	1.317
N10:N11	1.326
C5-C12	1.534
C12-N13	1.451
N13-C14	1.464
C14-C15	1.524
C15-C16	1.520
C16-S17	1.814
N11:C7	1.328
S17-C12	1.844

angle	value (degrees)
C1-Si2-C3	109.6
C1-Si2-C4	111.3
C1-Si2-C5	108.5
C3-Si2-C4	109.6
C3-Si2-C5	106.3
C4-Si2-C5	111.5
Si2-C5-S6	107.8
Si2-C5-C12	113.5
S6-C5-C12	116.9
C5-S6-C7	100.5
S6-C7-N8	124.8
S6-C7-N11	122.7
N8-C7-N11	112.5
C7-N8-N9	106.1

C[Si](C)(C)[C@H](Sc1nn[nH]n1)[C@@H]1NCCCS1:

bond	length (Å)
C1-Si2	1.867
Si2-C3	1.865
Si2-C4	1.865
Si2-C5	1.906
C5-S6	1.822
S6-C7	1.745
C7:N8	1.358
N8:N9	1.308
N9:N10	1.316
N10:N11	1.326
C5-C12	1.525
C12-N13	1.439
N13-C14	1.459
C14-C15	1.526
C15-C16	1.520
C16-S17	1.811
N11:C7	1.329
S17-C12	1.841

angle	value (degrees)
C1-Si2-C3	110.9
C1-Si2-C4	110.7
C1-Si2-C5	107.7
C3-Si2-C4	109.6
C3-Si2-C5	112.4
C4-Si2-C5	105.4
Si2-C5-S6	109.0
Si2-C5-C12	117.8
S6-C5-C12	112.4
C5-S6-C7	100.6
S6-C7-N8	125.3
S6-C7-N11	122.3
N8-C7-N11	112.4
C7-N8-N9	106.2